**Bonds broken and formed (computed, gas phase, 298.15 K, bond dissociation enthalpies in kJ/mol, machine-learned potential, ±2 kJ/mol)**

CSCOC(=S)CC1CCC1 + hydrogen ([H][H]) → methylcyclobutane (CC1CCC1) + CSCOC=S: ΔH -11.1 kJ/mol
  broken: C-C in CSCOC(=S)CC1CCC1 373.4, H-H in hydrogen ([H][H]) 435.4
  formed: C-H in methylcyclobutane (CC1CCC1) 420.4, C-H in CSCOC=S 399.5

CCN1CCC(C(N)=O)C1 + chloromethane (CCl) → CCN1CCC(C(=O)NC)C1 + hydrogen chloride (Cl): ΔH -8.6 kJ/mol
  broken: N-H in CCN1CCC(C(N)=O)C1 477.8, C-Cl in chloromethane (CCl) 349.7
  formed: N-C in CCN1CCC(C(=O)NC)C1 405.0, H-Cl in hydrogen chloride (Cl) 431.1

CC(=O)c1ccc2cc(C(F)(F)F)oc2c1 + water (O) → CC(=O)c1ccc2cc(O)oc2c1 + fluoroform (FC(F)F): ΔH 24.8 kJ/mol
  broken: C-C in CC(=O)c1ccc2cc(C(F)(F)F)oc2c1 477.7, O-H in water (O) 496.4
  formed: C-O in CC(=O)c1ccc2cc(O)oc2c1 503.2, C-H in fluoroform (FC(F)F) 446.1

C#Cc1cnsc1 + chlorine (ClCl) → hydrogen chloride (Cl) + C#Cc1csnc1Cl: ΔH -117.5 kJ/mol
  broken: H-C in C#Cc1cnsc1 468.3, Cl-Cl in chlorine (ClCl) 242.0
  formed: H-Cl in hydrogen chloride (Cl) 431.1, C-Cl in C#Cc1csnc1Cl 396.7